Calculated reaction enthalpies from bond strengths (isolated molecules, 298.15 K, bond dissociation enthalpies in kJ/mol, machine-learned potential, ±2 kJ/mol)

NCC(O)CC1CC1 + Br (hydrogen bromide) → BrC1CC1 (bromocyclopropane) + CC(O)CN; broken C-C in NCC(O)CC1CC1 415.9, Br-H in Br (hydrogen bromide) 364.7; formed C-Br in BrC1CC1 (bromocyclopropane) 324.3, C-H in CC(O)CN 429.6; ΔH 780.6 - 753.9 = 26.7 kJ/mol

CC(=O)c1ccnc(CO)c1 + OO (hydrogen peroxide) → O (water) + CC(=O)c1ccnc(C(O)O)c1; broken H-C in CC(=O)c1ccnc(CO)c1 330.8, O-O in OO (hydrogen peroxide) 209.5; formed H-O in O (water) 496.4, C-O in CC(=O)c1ccnc(C(O)O)c1 344.1; ΔH 540.3 - 840.5 = -300.2 kJ/mol